## Electron affinities of radicals, computed (isolated molecules, 298.15 K, machine-learned potential, ±2 kJ/mol)

radical: anion; electron affinity (kJ/mol)
[CH2]S(=O)(=O)c1ccc2cc(S)oc2c1: [CH2-]S(=O)(=O)c1ccc2cc(S)oc2c1; 238.8
CS(=O)(=O)c1ccc2cc([S])oc2c1: CS(=O)(=O)c1ccc2cc([S-])oc2c1; 299.1